Effects of one substituent (calculated, isolated molecules, 298.15 K, ±2 kJ/mol)

Bond dissociation enthalpy

substituent: molecule; product; bond dissociation enthalpy (kJ/mol)
- amino: Nc1cocc1C1CC1; Nc1co[c]c1C1CC1 + [H]; 499
- methyl: Cc1cocc1C1CC1; Cc1co[c]c1C1CC1 + [H]; 500
- mercapto: Sc1cocc1C1CC1; Sc1co[c]c1C1CC1 + [H]; 500
- benzyl: c1ccc(Cc2cocc2C2CC2)cc1; [c]1occ(Cc2ccccc2)c1C1CC1 + [H]; 500
- vinyl: C=Cc1cocc1C1CC1; C=Cc1co[c]c1C1CC1 + [H]; 501
- formyl: O=Cc1cocc1C1CC1; O=Cc1co[c]c1C1CC1 + [H]; 503
- trifluoromethyl: FC(F)(F)c1cocc1C1CC1; FC(F)(F)c1co[c]c1C1CC1 + [H]; 505
- cyano: N#Cc1cocc1C1CC1; N#Cc1co[c]c1C1CC1 + [H]; 505

substituent: molecule; product; bond dissociation enthalpy (kJ/mol)
- isopropenyl: C=C(C)CC(CN)CCO; C=C(C)C[CH]CCO + [CH2]N; 331
- carboxy: NCC(CCO)CC(=O)O; [CH2]N + O=C(O)C[CH]CCO; 332
- methoxycarbonyl: COC(=O)CC(CN)CCO; COC(=O)C[CH]CCO + [CH2]N; 333
- propargyl: C#CCCC(CN)CCO; C#CCC[CH]CCO + [CH2]N; 337
- acetamido: CC(=O)NCC(CN)CCO; CC(=O)NC[CH]CCO + [CH2]N; 341
- mercapto: NCC(CS)CCO; [CH2]N + OCC[CH]CS; 345
- H: CC(CN)CCO; C[CH]CCO + [CH2]N; 349

Proton affinity

substituent: molecule; product; proton affinity (kJ/mol)
- hydroxy: Oc1ncccc1Br; Oc1[nH+]cccc1Br; 908
- H: Brc1cccnc1; Brc1ccc[nH+]c1; 909
- acetoxy: CC(=O)Oc1ncccc1Br; CC(=O)Oc1[nH+]cccc1Br; 922
- methyl: Cc1ncccc1Br; Cc1[nH+]cccc1Br; 928
- cyclopropyl: Brc1cccnc1C1CC1; Brc1ccc[nH+]c1C1CC1; 931
- phenyl: Brc1cccnc1-c1ccccc1; Brc1ccc[nH+]c1-c1ccccc1; 942
- tert-butyl: CC(C)(C)c1ncccc1Br; CC(C)(C)c1[nH+]cccc1Br; 945
- aminomethyl: NCc1ncccc1Br; NCc1[nH+]cccc1Br; 965